Calculated geometry (isolated molecules, Å, at the energy minimum)

**N#C[C@@H]1NN[C@H]2N[C@@H](C#CNO)CC[C@@H]21, C9H13N5O**

28
N#C[C@@H]1NN[C@H]2N[C@@H](C#CNO)CC[C@@H]21
N 0.318 -1.657 -4.247
C -0.116 -1.989 -3.227
C -0.690 -2.387 -1.935
N -2.158 -2.093 -1.871
N -2.378 -0.990 -0.958
C -1.067 -0.386 -0.791
N -0.925 0.365 0.429
C 0.438 0.927 0.490
C 0.583 1.764 1.677
C 0.700 2.452 2.660
N 0.923 3.222 3.759
O 0.413 4.549 3.563
C 1.483 -0.197 0.466
C 1.323 -1.102 -0.760
C -0.116 -1.569 -0.778
H -0.523 -3.455 -1.807
H -2.474 -1.777 -2.777
H -2.627 -1.410 -0.067
H -0.865 0.221 -1.691
H -1.592 1.127 0.453
H 0.627 1.566 -0.387
H 0.430 2.863 4.566
H 1.210 5.083 3.605
H 2.473 0.256 0.486
H 1.368 -0.785 1.379
H 1.546 -0.544 -1.673
H 2.025 -1.934 -0.708
H -0.327 -2.120 0.143

Rotational constants (GHz): 1.600, 0.244, 0.228

**N#C[C@@H]1NO[C@@H]2C[C@@H]([C@@H](C=O)Cc3cnncc3C=O)NC[C@@H]12, C15H17N5O3**

40
N#C[C@@H]1NO[C@@H]2C[C@@H]([C@@H](C=O)Cc3cnncc3C=O)NC[C@@H]12
N -3.516 5.114 -0.159
C -2.755 4.298 0.145
C -1.773 3.281 0.513
N -0.571 3.908 1.153
O 0.601 3.319 0.490
C 0.118 2.113 -0.065
C 1.016 1.525 -1.121
C 0.300 0.301 -1.716
C 0.232 -0.921 -0.746
C -0.165 -2.093 -1.604
O -1.308 -2.411 -1.826
C 1.557 -1.194 -0.023
C 1.536 -2.479 0.754
C 2.216 -3.602 0.271
N 2.253 -4.795 0.859
N 1.609 -4.980 2.009
C 0.952 -3.951 2.534
C 0.871 -2.680 1.961
C 0.110 -1.649 2.705
O -0.072 -0.514 2.329
N -1.018 0.700 -2.207
C -1.915 1.283 -1.206
C -1.209 2.507 -0.669
H -2.228 2.602 1.235
H -0.515 4.870 0.830
H -0.048 1.387 0.741
H 1.163 2.255 -1.918
H 1.992 1.258 -0.723
H 0.877 -0.013 -2.592
H -0.556 -0.758 -0.014
H 0.669 -2.633 -2.096
H 2.369 -1.247 -0.754
H 1.765 -0.367 0.652
H 2.777 -3.541 -0.654
H 0.458 -4.157 3.475
H -0.296 -1.994 3.671
H -1.475 -0.083 -2.657
H -2.847 1.543 -1.706
H -2.160 0.602 -0.379
H -1.014 3.197 -1.493

Rotational constants (GHz): 0.547, 0.143, 0.131

**N#C[C@@H]1NO[C@@H]2C[C@@H]([C@@H](C=O)Cc3cnncc3C=O)NC[C@H]12, C15H17N5O3**

40
N#C[C@@H]1NO[C@@H]2C[C@@H]([C@@H](C=O)Cc3cnncc3C=O)NC[C@H]12
N 3.774 0.078 -3.882
C 3.664 0.563 -2.838
C 3.496 1.154 -1.511
N 3.782 0.142 -0.461
O 2.778 0.357 0.573
C 2.138 1.602 0.301
C 0.790 1.621 0.988
C -0.224 0.708 0.310
C -1.613 0.901 0.933
C -2.170 2.250 0.522
O -2.050 3.248 1.188
C -2.625 -0.195 0.550
C -2.262 -1.524 1.145
C -2.556 -1.759 2.495
N -2.276 -2.871 3.163
N -1.666 -3.878 2.536
C -1.368 -3.728 1.252
C -1.634 -2.581 0.496
C -1.235 -2.621 -0.931
O -1.357 -1.717 -1.726
N -0.270 1.034 -1.113
C 1.001 0.736 -1.759
C 2.082 1.660 -1.218
H 4.211 1.970 -1.406
H 3.509 -0.766 -0.829
H 2.762 2.418 0.682
H 0.920 1.330 2.031
H 0.416 2.646 0.976
H 0.092 -0.335 0.471
H -1.497 0.922 2.019
H -2.712 2.275 -0.439
H -2.720 -0.271 -0.530
H -3.602 0.090 0.947
H -3.058 -0.997 3.078
H -0.882 -4.581 0.794
H -0.795 -3.582 -1.245
H -0.973 0.456 -1.557
H 1.300 -0.310 -1.593
H 0.895 0.876 -2.833
H 1.932 2.677 -1.577

Rotational constants (GHz): 0.382, 0.177, 0.151

**N#C[C@@H]1NO[C@@H]2C[C@@H]([C@H](C=O)Cc3cnncc3C=O)NC[C@H]12, C15H17N5O3**

40
N#C[C@@H]1NO[C@@H]2C[C@@H]([C@H](C=O)Cc3cnncc3C=O)NC[C@H]12
N 3.006 3.478 3.624
C 3.078 2.784 2.702
C 3.134 1.910 1.532
N 3.200 2.719 0.290
O 2.390 2.000 -0.685
C 2.053 0.730 -0.129
C 0.797 0.215 -0.799
C -0.451 0.967 -0.351
C -1.731 0.385 -0.952
C -2.848 1.404 -0.964
O -2.839 2.429 -0.325
C -2.328 -0.850 -0.237
C -1.461 -2.071 -0.260
C -0.763 -2.450 0.895
N 0.056 -3.491 0.986
N 0.250 -4.274 -0.078
C -0.406 -3.990 -1.195
C -1.274 -2.905 -1.357
C -1.930 -2.745 -2.674
O -2.664 -1.832 -2.979
N -0.514 0.966 1.111
C 0.605 1.714 1.674
C 1.913 1.001 1.362
H 4.038 1.305 1.598
H 2.646 3.558 0.443
H 2.880 0.032 -0.302
H 0.715 -0.844 -0.556
H 0.915 0.300 -1.881
H -0.368 1.997 -0.725
H -1.551 0.112 -1.996
H -3.721 1.134 -1.584
H -2.524 -0.593 0.802
H -3.279 -1.082 -0.720
H -0.855 -1.854 1.793
H -0.224 -4.670 -2.019
H -1.702 -3.548 -3.395
H -1.366 1.446 1.380
H 0.475 1.789 2.753
H 0.644 2.738 1.275
H 2.004 0.086 1.945

Rotational constants (GHz): 0.424, 0.171, 0.145

**N#C[C@@H]1NO[C@@H]2C[C@H]([C@@H](C=O)Cc3cnncc3C=O)NC[C@@H]12, C15H17N5O3**

40
N#C[C@@H]1NO[C@@H]2C[C@H]([C@@H](C=O)Cc3cnncc3C=O)NC[C@@H]12
N -5.972 0.845 -2.889
C -5.178 1.186 -2.121
C -4.158 1.616 -1.168
N -3.676 2.997 -1.491
O -2.209 2.947 -1.414
C -1.927 1.795 -0.652
C -0.510 1.302 -0.774
C -0.425 -0.008 0.021
C 0.966 -0.651 -0.070
C 1.339 -0.930 -1.510
O 2.335 -0.494 -2.038
C 2.028 0.196 0.636
C 3.218 -0.610 1.063
C 4.420 -0.550 0.348
N 5.529 -1.214 0.662
N 5.543 -2.010 1.732
C 4.436 -2.113 2.455
C 3.238 -1.449 2.173
C 2.098 -1.682 3.086
O 0.970 -1.277 2.912
N -1.424 -0.962 -0.467
C -2.806 -0.492 -0.347
C -2.898 0.765 -1.179
H -4.600 1.634 -0.171
H -3.815 3.149 -2.486
H -2.154 1.990 0.407
H 0.197 2.030 -0.375
H -0.272 1.129 -1.826
H -0.590 0.230 1.083
H 0.888 -1.624 0.427
H 0.632 -1.561 -2.069
H 1.574 0.654 1.513
H 2.367 0.982 -0.037
H 4.489 0.067 -0.538
H 4.508 -2.769 3.314
H 2.346 -2.284 3.977
H -1.323 -1.829 0.046
H -3.087 -0.265 0.692
H -3.470 -1.273 -0.716
H -2.625 0.534 -2.211

Rotational constants (GHz): 0.723, 0.110, 0.105

**N#C[C@@H]1Nc2ccoc2[C@H]1F, C7H5FN2O**

16
N#C[C@@H]1Nc2ccoc2[C@H]1F
N -3.408 0.208 0.627
C -2.372 -0.298 0.725
C -1.048 -0.914 0.873
N -0.077 0.051 1.452
C 0.606 0.548 0.330
C 1.592 1.518 -0.011
C 1.870 1.262 -1.323
O 1.153 0.215 -1.816
C 0.375 -0.184 -0.779
C -0.503 -1.335 -0.528
F 0.209 -2.524 -0.394
H -1.133 -1.800 1.499
H -0.532 0.753 2.019
H 2.036 2.290 0.591
H 2.532 1.739 -2.022
H -1.300 -1.528 -1.242

Rotational constants (GHz): 1.850, 0.958, 0.786